Bonds broken and formed (computed, gas phase, 298.15 K, bond dissociation enthalpies in kcal/mol, ±0.6 kcal/mol)

COC(=O)c1nccc(N(C)C)n1 + ammonia, N -> CON + CN(C)c1ccnc(C=O)n1: ΔH 58.5 kcal/mol
  broken: O-C in COC(=O)c1nccc(N(C)C)n1 98.4, N-H in ammonia, N 107.2
  formed: O-N in CON 55.3, C-H in CN(C)c1ccnc(C=O)n1 91.8